**Electron affinities of radicals, calculated (isolated molecules, 298.15 K, ±0.5 kcal/mol)**

radical	anion	electron affinity (kcal/mol)
[CH2]S(=O)(=O)c1cnsn1	[CH2-]S(=O)(=O)c1cnsn1	64.5
[CH2]S(=O)(=O)c1ncon1	[CH2-]S(=O)(=O)c1ncon1	64.6
[CH2]S(=O)(=O)c1csnn1	[CH2-]S(=O)(=O)c1csnn1	65.3
[CH2]S(=O)(=O)c1nnco1	[CH2-]S(=O)(=O)c1nnco1	69.4
[CH2]S(=O)(=O)c1nnon1	[CH2-]S(=O)(=O)c1nnon1	73.9
[CH2]S(=O)(=O)c1nnno1	[CH2-]S(=O)(=O)c1nnno1	78.2